# Bond strengths (computed, isolated molecules, 298.15 K, ±1.8 kJ/mol)

## CC(=O)C=CC(N)=O

| bond | radicals formed | bond dissociation enthalpy (kJ/mol) |
| --- | --- | --- |
| C-C | methyl radical, [CH3] + NC(=O)C=C[C]=O | 358 |
| C-C | acetyl radical, C[C]=O + [CH]=CC(N)=O | 398 |
| C-H | [CH2]C(=O)C=CC(N)=O + hydrogen atom, [H] | 410 |
| C-C | [CH]=CC(C)=O + N[C]=O | 410 |
| C-N | CC(=O)C=C[C]=O + amino radical, [NH2] | 417 |
| C-H | CC(=O)[C]=CC(N)=O + hydrogen atom, [H] | 449 |
| C-H | CC(=O)C=[C]C(N)=O + hydrogen atom, [H] | 461 |
| N-H | CC(=O)C=CC([NH])=O + hydrogen atom, [H] | 471 |

## CC#CCS

| bond | radicals formed | bond dissociation enthalpy (kJ/mol) |
| --- | --- | --- |
| C-S | [CH2]C#CC + sulfanyl radical, [SH] | 257 |
| C-H | CC#C[CH]S + hydrogen atom, [H] | 349 |
| S-H | CC#CC[S] + hydrogen atom, [H] | 366 |
| C-H | [CH2]C#CCS + hydrogen atom, [H] | 380 |
| C-C | [C]#CC + [CH2]S | 486 |
| C-C | methyl radical, [CH3] + [C]#CCS | 527 |

## N#CCC1CCN1

| bond | radicals formed | bond dissociation enthalpy (kJ/mol) |
| --- | --- | --- |
| C-C | [CH2]C#N + [CH]1CCN1 | 341 |
| C-H | N#C[CH]C1CCN1 + hydrogen atom, [H] | 389 |
| C-H | N#CC[C]1CCN1 + hydrogen atom, [H] | 393 |
| C-H | N#CCC1C[CH]N1 + hydrogen atom, [H] | 396 |
| N-H | N#CCC1CC[N]1 + hydrogen atom, [H] | 399 |
| C-H | N#CCC1[CH]CN1 + hydrogen atom, [H] | 426 |
| C-C | [C]#N + [CH2]C1CCN1 | 507 |

## C=CC=CP

| bond | radicals formed | bond dissociation enthalpy (kJ/mol) |
| --- | --- | --- |
| P-H | C=CC=C[PH] + hydrogen atom, [H] | 308 |
| C-P | [CH]=CC=C + [PH2] | 345 |
| C-H | C=[C]C=CP + hydrogen atom, [H] | 416 |
| C-H | C=C[C]=CP + hydrogen atom, [H] | 422 |
| C-H | C=CC=[C]P + hydrogen atom, [H] | 434 |
| C-H | [CH]=CC=CP + hydrogen atom, [H] | 468 |
| C-C | vinyl radical, [CH]=C + [CH]=CP | 478 |

## OCCC1CCO1

| bond | radicals formed | bond dissociation enthalpy (kJ/mol) |
| --- | --- | --- |
| C-C | [CH2]O + [CH2]C1CCO1 | 370 |
| C-C | [CH2]CO + [CH]1CCO1 | 378 |
| C-H | O[CH]CC1CCO1 + hydrogen atom, [H] | 388 |
| C-H | OCC[C]1CCO1 + hydrogen atom, [H] | 397 |
| C-H | OCCC1C[CH]O1 + hydrogen atom, [H] | 401 |
| C-O | hydroxyl radical, [OH] + [CH2]CC1CCO1 | 402 |
| C-H | OC[CH]C1CCO1 + hydrogen atom, [H] | 417 |
| C-H | OCCC1[CH]CO1 + hydrogen atom, [H] | 426 |
| O-H | [O]CCC1CCO1 + hydrogen atom, [H] | 445 |

## FC(F)N1CCCO1

| bond | radicals formed | bond dissociation enthalpy (kJ/mol) |
| --- | --- | --- |
| C-N | F[CH]F + C1C[N]OC1 | 314 |
| C-H | FC(F)N1CC[CH]O1 + hydrogen atom, [H] | 400 |
| C-H | FC(F)N1[CH]CCO1 + hydrogen atom, [H] | 403 |
| C-H | FC(F)N1C[CH]CO1 + hydrogen atom, [H] | 416 |
| C-H | F[C](F)N1CCCO1 + hydrogen atom, [H] | 427 |
| C-F | fluorine atom, [F] + F[CH]N1CCCO1 | 506 |